**Heats of reaction (computed, isolated molecules, 298.15 K, ±0.7 kcal/mol)**

reaction,ΔH (kcal/mol),ΔG (kcal/mol)
CSc1cc(Cl)ncc1Cl + Cl → CSc1ccncc1Cl + ClCl,29.9,29.4
CSc1cc(Cl)ncc1F + Cl → CSc1ccncc1F + ClCl,29.6,29.0
CSc1ccncc1N(C)CCl + Cl → CSc1ccncc1N(C)C + ClCl,31.4,31.3
CSc1cc([N+](=O)[O-])ncc1NC(C)=O + O → CSc1ccncc1NC(C)=O + O[N+](=O)[O-],29.2,27.7
CSc1ccnc([N+](=O)[O-])c1S(C)(=O)=O + O → CSc1ccncc1S(C)(=O)=O + O[N+](=O)[O-],21.2,19.4
CSc1ccnc([N+](=O)[O-])c1SC + O → CSc1ccncc1SC + O[N+](=O)[O-],26.3,24.8
CSc1cncc(Cl)c1C + Cl → CSc1cnccc1C + ClCl,29.2,28.4
CS(=O)c1cnccc1C#N + O → CSc1cnccc1C#N + OO,49.0,47.2
CC(C)c1ccncc1SCCl + Cl → CSc1cnccc1C(C)C + ClCl,27.7,26.8
FC(F)(F)c1ccncc1SCCl + Cl → CSc1cnccc1C(F)(F)F + ClCl,26.9,25.9
CSc1cnccc1C(=O)O + N → CSc1cnccc1C(N)=O + O,-3.8,-4.1
OCc1ccncc1SCCl + Cl → CSc1cnccc1CO + ClCl,26.7,25.8